Conformers, calculated (isolated molecules, atoms numbered as in the SMILES, hydrogens last, ±0.1 kcal/mol):

**C#C[C@@H]1CC[C@H]2CCCC[C@H]21**

| conformer | shape | relative energy (kcal/mol) |
| --- | --- | --- |
| 1 | C5 on C6 equatorial; C3 on C11 axial | 0.00 |
| 2 | differs in other angles | 3.00 |
| 3 | differs in other angles | 3.34 |
| 4 | differs in other angles | 3.87 |

**C#C[C@@H]1CC[C@@H]2CCCCC[C@]23CN(P(C)C)S[C@@H]3C1**

| conformer | shape | relative energy (kcal/mol) |
| --- | --- | --- |
| 1 | C13-N14-P15-C16 175° | 0.00 |
| 2 | C13-N14-P15-C16 -83° | 0.37 |
| 3 | C13-N14-P15-C16 -171° | 1.67 |
| 4 | C13-N14-P15-C16 61° | 1.98 |
| 5 | C13-N14-P15-C16 168° | 2.35 |